# Isomers (computed, isolated molecules, 298.15 K, ±3 kJ/mol)

## C5H11N2O3P

{"isomer": "COC(=O)NC(=O)NP(C)C", "relative_enthalpy_kj_per_mol": 0.0}
{"isomer": "CP(C)NC(=O)NCC(=O)O", "relative_enthalpy_kj_per_mol": 2.7}
{"isomer": "CP(C)N[C@H](C(N)=O)C(=O)O", "relative_enthalpy_kj_per_mol": 21.7}
{"isomer": "CP(C)CC(=O)NC[N+](=O)[O-]", "relative_enthalpy_kj_per_mol": 365.3}
{"isomer": "CP(C)CC(=N)OC[N+](=O)[O-]", "relative_enthalpy_kj_per_mol": 443.9}

## C11H17N5O2S

{"isomer": "CC(=O)N[C@H]1CCCC[C@H](C(=O)c2nnsn2)CN1", "relative_enthalpy_kj_per_mol": 0.0}
{"isomer": "CO[C@]12CCN[C@@H](C(=O)c3ncn[nH]3)[C@@H]1CNCS2", "relative_enthalpy_kj_per_mol": 17.6}
{"isomer": "O=S(=O)(CC[C@]12CC[C@H]1CCN2)Nc1cncnn1", "relative_enthalpy_kj_per_mol": 148.4}

## C17H24O

{"isomer": "CC(C)(C)[C@H]1CCC(=O)[C@@H](Cc2ccccc2)C1", "relative_enthalpy_kj_per_mol": 0.0}
{"isomer": "CC(C)(C)[C@H]1C[C@@H](Cc2ccccc2)CCC1=O", "relative_enthalpy_kj_per_mol": 1.1}
{"isomer": "CCCC(=O)c1cccc2c1CCCCC[C@H]2C", "relative_enthalpy_kj_per_mol": 26.0}
{"isomer": "c1cc2c(cc1CCC[C@H]1CCCCO1)CCC2", "relative_enthalpy_kj_per_mol": 32.0}
{"isomer": "C[C@H](c1ccccc1)[C@H]1CCC[C@H]2CCOC[C@@H]21", "relative_enthalpy_kj_per_mol": 34.6}
{"isomer": "c1cc2c(cc1OC1CCCC1)CCCCCC2", "relative_enthalpy_kj_per_mol": 52.4}
{"isomer": "c1ccc(OCC2CC[C@H]3CCC[C@@H]3CC2)cc1", "relative_enthalpy_kj_per_mol": 64.7}
{"isomer": "c1ccc(CO[C@H]2CC[C@@H]3CCCCC[C@@H]32)cc1", "relative_enthalpy_kj_per_mol": 66.8}
{"isomer": "OCC[C@H]1CCCC[C@@H](/C=C/c2ccccc2)C1", "relative_enthalpy_kj_per_mol": 102.1}
{"isomer": "c1ccc(OC[C@H]2C[C@H]3CCCCCC[C@H]23)cc1", "relative_enthalpy_kj_per_mol": 142.3}
{"isomer": "C=C[C@H](OC/C=C/Cc1ccccc1)C(C)(C)C", "relative_enthalpy_kj_per_mol": 174.4}

## C18H29NO3

{"isomer": "CC(=O)[C@H]1CCC[C@H]1C(=O)N[C@@H]1CCCC[C@H]2CCOC[C@H]21", "relative_enthalpy_kj_per_mol": 0.0}
{"isomer": "CC(=O)N[C@]1(/C=C/[C@@]23CCCCC[C@H]2COCC3)CCOC1", "relative_enthalpy_kj_per_mol": 107.2}
{"isomer": "CC(C)(C)CC(C)(C)[C@H]1CC[C@@H](C=O)[C@H](Oc2ccno2)C1", "relative_enthalpy_kj_per_mol": 193.3}